A relaxed molecule: computed positions (Å); atoms in the order of the SMILES, hydrogens last

Positions:
C1 -2.54 -0.60 -1.52
C2 -1.43 0.05 -1.20
C3 -0.75 -0.08 0.14
N4 0.63 -0.49 0.02
C5 0.96 -1.72 -0.43
C6 2.22 -2.17 -0.67
C7 3.37 -1.31 -0.48
O8 3.33 -0.15 -0.11
O9 4.54 -1.91 -0.76
C10 -0.77 1.26 0.85
O11 0.17 2.00 0.93
O12 -1.98 1.51 1.36
C13 -2.11 2.79 1.98
H14 -2.99 -0.49 -2.50
H15 -3.03 -1.25 -0.81
H16 -0.93 0.70 -1.91
H17 -1.31 -0.80 0.75
H18 1.37 0.19 0.15
H19 0.13 -2.38 -0.60
H20 2.37 -3.18 -1.01
H21 5.22 -1.25 -0.59
H22 -1.42 2.87 2.81
H23 -3.14 2.84 2.33
H24 -1.90 3.58 1.26

Bonds of each atom but hydrogen, with their lengths:
C1: C2 1.33, H14 1.08, H15 1.08
C2: C1 1.33, C3 1.51, H16 1.08
C3: C2 1.51, N4 1.44, C10 1.52, H17 1.10
N4: C3 1.44, C5 1.35, H18 1.01
C5: N4 1.35, C6 1.36, H19 1.07
C6: C5 1.36, C7 1.45, H20 1.08
C7: C6 1.45, O8 1.22, O9 1.34
O8: C7 1.22
O9: C7 1.34, H21 0.96
C10: C3 1.52, O11 1.20, O12 1.34
O11: C10 1.20
O12: C10 1.34, C13 1.43
C13: O12 1.43, H22 1.08, H23 1.09, H24 1.09

Double bonds: C1=C2, C5=C6, C7=O8, C10=O11

SMILES: C=C[C@@H](N/C=C\C(=O)O)C(=O)OC